## Calculated tautomeric equilibria (gas phase, 298.15 K, ±0.02 eV)

| tautomer A | tautomer B | ΔH (A to B) (eV) | ΔG (A to B) (eV) |
| --- | --- | --- | --- |
| Brc1cnn(C=Nc2c[nH]nn2)c1 | Brc1cnn(C=Nc2cn[nH]n2)c1 | -0.107 | -0.108 |
| Brc1cnn(C=Nc2c[nH]nn2)c1 | Brc1cnn(C=Nc2cnn[nH]2)c1 | 0.110 | 0.106 |
| Brc1ncsc1CCc1cnn[nH]1 | Brc1ncsc1CCc1c[nH]nn1 | -0.048 | -0.048 |
| Brc1ncsc1CCc1cnn[nH]1 | Brc1ncsc1CCc1cn[nH]n1 | -0.169 | -0.169 |
| C#CC#CC(O)c1nnc(NN)o1 | C#CC#CC(O)c1n[nH]c(=NN)o1 | 0.254 | 0.237 |
| C#CC#Cc1nc(C(C)=O)oc1OC(F)(F)F | C#CC#Cc1nc(C(=C)O)oc1OC(F)(F)F | 0.324 | 0.362 |